Bond strengths, computed (isolated molecules, 298.15 K, some bonds left out, machine-learned potential, ±0.5 kcal/mol):

CC(C)CCOO:

bond: radicals formed | bond dissociation enthalpy (kcal/mol)
C-H: [CH2]C(C)CCOO + hydrogen atom, [H] | 101.6
C-H: CC(C)[CH]COO + hydrogen atom, [H] | 99.7
C-H: C[C](C)CCOO + hydrogen atom, [H] | 96.5
C-C: isopropyl radical, C[CH]C + [CH2]COO | 88.2
C-C: methyl radical, [CH3] + C[CH]CCOO | 88.1
O-H: CC(C)CCO[O] + hydrogen atom, [H] | 85.0
C-O: [CH2]CC(C)C + [O]O | 70.2
O-O: CC(C)CC[O] + hydroxyl radical, [OH] | 44.1

C=CCCCC(=O)O:

C-H: [CH]=CCCCC(=O)O + hydrogen atom, [H] | 111.2
C-O: C=CCCC[C]=O + hydroxyl radical, [OH] | 109.5
O-H: C=CCCCC([O])=O + hydrogen atom, [H] | 109.5
C-H: C=[C]CCCC(=O)O + hydrogen atom, [H] | 107.6
C-C: vinyl radical, [CH]=C + [CH2]CCC(=O)O | 100.7
C-H: C=CC[CH]CC(=O)O + hydrogen atom, [H] | 100.0
C-H: C=CCC[CH]C(=O)O + hydrogen atom, [H] | 94.4
C-C: [CH2]CCC=C + O=[C]O | 93.6
C-C: [CH2]CC=C + [CH2]C(=O)O | 86.7
C-H: C=C[CH]CCC(=O)O + hydrogen atom, [H] | 85.7
C-C: allyl radical, [CH2]C=C + [CH2]CC(=O)O | 75.2

CN(CBr)C(=O)CCl:

C-H: CN([CH]Br)C(=O)CCl + hydrogen atom, [H] | 97.4
C-H: [CH2]N(CBr)C(=O)CCl + hydrogen atom, [H] | 95.7
C-H: CN(CBr)C(=O)[CH]Cl + hydrogen atom, [H] | 93.6
C-N: methyl radical, [CH3] + O=C(CCl)[N]CBr | 93.3
C-N: C[N]CBr + O=[C]CCl | 92.0
C-N: C[N]C(=O)CCl + [CH2]Br | 91.4
C-C: CN([C]=O)CBr + [CH2]Cl | 82.6
C-Cl: [CH2]C(=O)N(C)CBr + chlorine atom, [Cl] | 78.0
C-Br: [CH2]N(C)C(=O)CCl + bromine atom, [Br] | 65.1

CNCC(C)=O:

C-H: [CH2]C(=O)CNC + hydrogen atom, [H] | 96.4
N-H: C[N]CC(C)=O + hydrogen atom, [H] | 95.1
C-H: [CH2]NCC(C)=O + hydrogen atom, [H] | 92.1
C-C: CNC[C]=O + methyl radical, [CH3] | 83.8
C-N: methyl radical, [CH3] + CC(=O)C[NH] | 81.4
C-N: C[NH] + [CH2]C(C)=O | 77.1
C-C: [CH2]NC + acetyl radical, C[C]=O | 75.9
C-H: CN[CH]C(C)=O + hydrogen atom, [H] | 75.1

N=C(C=O)Cc1ccccc1:

C-H: N=C(C=O)Cc1cc[c]cc1 + hydrogen atom, [H] | 113.1
C-H: N=C(C=O)Cc1[c]cccc1 + hydrogen atom, [H] | 112.9
C-H: N=C(C=O)Cc1c[c]ccc1 + hydrogen atom, [H] | 112.8
C-C: [CH2]C(=N)C=O + phenyl radical, [c]1ccccc1 | 94.4
C-H: N=C([C]=O)Cc1ccccc1 + hydrogen atom, [H] | 92.8
N-H: [N]=C(C=O)Cc1ccccc1 + hydrogen atom, [H] | 92.7
C-H: N=C([CH]c1ccccc1)C=O + hydrogen atom, [H] | 85.4
C-C: N=[C]Cc1ccccc1 + formyl radical, [CH]=O | 83.2
C-C: N=[C]C=O + benzyl radical, [CH2]c1ccccc1 | 78.4

CSCC(=N)B(O)O:

B-O: CSCC(=N)[B]O + hydroxyl radical, [OH] | 152.2
O-H: CSCC(=N)B([O])O + hydrogen atom, [H] | 110.7
C-B: CSC[C]=N + O[B]O | 102.3
C-H: [CH2]SCC(=N)B(O)O + hydrogen atom, [H] | 94.6
N-H: CSCC(=[N])B(O)O + hydrogen atom, [H] | 88.1
C-H: CS[CH]C(=N)B(O)O + hydrogen atom, [H] | 81.8
C-C: [CH2]SC + N=[C]B(O)O | 78.4
C-S: methyl radical, [CH3] + N=C(C[S])B(O)O | 75.0
C-S: C[S] + [CH2]C(=N)B(O)O | 62.6